Tautomeric equilibria (calculated, gas phase, 298.15 K, ±0.5 kcal/mol)

| tautomer A | tautomer B | ΔH (A to B) (kcal/mol) | ΔG (A to B) (kcal/mol) |
| --- | --- | --- | --- |
| CC#CC(C=O)C=CCCl | CC#CC(C=CCCl)=CO | -3.6 | -2.9 |